Conformers of C/C=C/[C@H](C=O)c1ccc(C#N)cc1, calculated (isolated molecules, atoms numbered as in the SMILES, hydrogens last, machine-learned potential, ±0.1 kcal/mol)

{"conformer": "1", "shape": "C2-C3-C4-C5 -20°; C3-C4-C5-O6 117°; C3-C4-C7-C8 40°", "delta_e_kcal_per_mol": 0.00}
{"conformer": "2", "shape": "C2-C3-C4-C5 -124°; C3-C4-C5-O6 -11°; C3-C4-C7-C8 -108°", "delta_e_kcal_per_mol": 0.05}
{"conformer": "3", "shape": "C2-C3-C4-C5 -114°; C3-C4-C5-O6 118°; C3-C4-C7-C8 51°", "delta_e_kcal_per_mol": 0.51}
{"conformer": "4", "shape": "C2-C3-C4-C5 2°; C3-C4-C5-O6 -42°; C3-C4-C7-C8 -121°", "delta_e_kcal_per_mol": 1.89}